**Conformers, calculated (isolated molecules, atoms numbered as in the SMILES, hydrogens last, ±0.4 kJ/mol)**

**CN[C@@]1([N+](=O)[O-])[C@H](C#N)CC[C@@]1(F)C[P@](C)CS(C)(=O)=O**

conformer: shape, relative energy (kJ/mol)
1: C1-N2-C3-N4 -71°; N2-C3-N4-O5 164°; C11-C12-C14-P15 53°; C12-C14-P15-C16 -154°; C14-P15-C17-S18 -150°, 0.0
2: C1-N2-C3-N4 -68°; N2-C3-N4-O5 159°; C11-C12-C14-P15 -55°; C12-C14-P15-C16 -154°; C14-P15-C17-S18 34°, 2.8
3: C1-N2-C3-N4 61°; N2-C3-N4-O5 -170°; C11-C12-C14-P15 50°; C12-C14-P15-C16 -155°; C14-P15-C17-S18 -153°, 11.3
4: C1-N2-C3-N4 -67°; N2-C3-N4-O5 -25°; C11-C12-C14-P15 -72°; C12-C14-P15-C16 -93°; C14-P15-C17-S18 28°, 16.5
5: C1-N2-C3-N4 -66°; N2-C3-N4-O5 -24°; C11-C12-C14-P15 -55°; C12-C14-P15-C16 -156°; C14-P15-C17-S18 -169°, 20.9

**OB(O)[C@@H]1OC[C@@H]2SCC[C@@H]21**

1: H12-O1-B2-O3 178°; O1-B2-O3-H13 -1°; O1-B2-C4-O5 5°; hydrogen bond O1-H···O5 2.14 Å, 0.0
2: H12-O1-B2-O3 -180°; O1-B2-O3-H13 0°; O1-B2-C4-O5 1°; hydrogen bond O1-H···O5 2.18 Å, 0.4
3: H12-O1-B2-O3 1°; O1-B2-O3-H13 0°; O1-B2-C4-O5 7°, 31.8